**Computed conformers (gas phase, atoms numbered as in the SMILES, hydrogens last, ±0.1 kcal/mol)**

CC(=O)CC(=O)SC[N+](=O)[O-]

conformer: shape, relative energy (kcal/mol)
1: C1-C2-C4-C5 43°; C2-C4-C5-O6 -96°; C4-C5-S7-C8 -173°; C5-S7-C8-N9 83°; S7-C8-N9-O10 -19°, 0.00
2: C1-C2-C4-C5 -78°; C2-C4-C5-O6 45°; C4-C5-S7-C8 -175°; C5-S7-C8-N9 84°; S7-C8-N9-O10 -20°, 0.87
3: C1-C2-C4-C5 79°; C2-C4-C5-O6 -28°; C4-C5-S7-C8 174°; C5-S7-C8-N9 -81°; S7-C8-N9-O10 14°, 0.97
4: C1-C2-C4-C5 174°; C2-C4-C5-O6 -87°; C4-C5-S7-C8 -177°; C5-S7-C8-N9 -83°; S7-C8-N9-O10 8°, 1.41

18
CC(=O)CC(=O)SC[N+](=O)[O-] conformer 1, 0.00 kcal/mol
C -1.527 -0.368 -1.697
C -2.135 0.429 -0.580
O -2.893 1.351 -0.755
C -1.773 0.009 0.851
C -0.311 -0.314 0.994
O 0.158 -1.419 0.937
S 0.694 1.155 1.194
C 2.283 0.374 1.107
N 2.775 0.132 -0.303
O 1.976 0.131 -1.219
O 3.971 -0.085 -0.393
H -1.640 -1.436 -1.512
H -1.991 -0.088 -2.637
H -0.455 -0.164 -1.740
H -2.068 0.816 1.518
H -2.334 -0.895 1.090
H 3.036 0.988 1.587
H 2.235 -0.614 1.559

18
CC(=O)CC(=O)SC[N+](=O)[O-] conformer 2, 0.87 kcal/mol
C 0.983 1.883 -2.216
C -0.086 0.836 -2.301
O -0.288 0.170 -3.289
C -0.950 0.624 -1.059
C -0.216 -0.183 -0.012
O 0.926 0.002 0.318
S -1.240 -1.451 0.715
C -0.096 -2.019 1.944
N -0.106 -1.199 3.215
O -0.561 -0.074 3.189
O 0.397 -1.751 4.179
H 0.520 2.858 -2.058
H 1.566 1.894 -3.131
H 1.619 1.683 -1.354
H -1.192 1.581 -0.593
H -1.870 0.123 -1.352
H 0.921 -1.942 1.566
H -0.328 -3.036 2.238

18
CC(=O)CC(=O)SC[N+](=O)[O-] conformer 3, 0.97 kcal/mol
C -2.179 0.238 -2.079
C -1.526 1.371 -1.345
O -1.325 2.455 -1.839
C -1.108 1.109 0.098
C 0.193 0.343 0.166
O 0.585 -0.424 -0.673
S 1.102 0.671 1.669
C 2.397 -0.515 1.428
N 2.015 -1.931 1.804
O 0.846 -2.206 1.980
O 2.956 -2.704 1.869
H -1.533 -0.639 -2.040
H -2.372 0.524 -3.108
H -3.116 -0.021 -1.584
H -1.008 2.059 0.620
H -1.852 0.499 0.616
H 3.255 -0.262 2.040
H 2.670 -0.567 0.378

18
CC(=O)CC(=O)SC[N+](=O)[O-] conformer 4, 1.41 kcal/mol
C -2.922 -1.135 -1.611
C -1.933 -0.326 -0.818
O -2.248 0.636 -0.161
C -0.484 -0.799 -0.898
C 0.439 0.159 -0.192
O 0.928 1.122 -0.719
S 0.721 -0.257 1.519
C 1.746 1.129 1.931
N 3.204 0.963 1.556
O 3.549 0.008 0.893
O 3.926 1.857 1.964
H -2.828 -2.194 -1.373
H -3.929 -0.791 -1.400
H -2.711 -1.021 -2.675
H -0.419 -1.801 -0.468
H -0.183 -0.862 -1.944
H 1.415 2.013 1.393
H 1.731 1.299 3.001

CC(=O)CC(=O)SC[SiH3]

1: C1-C2-C4-C5 75°; C2-C4-C5-O6 -73°; C4-C5-S7-C8 -176°; C5-S7-C8-Si9 83°, 0.00
2: C1-C2-C4-C5 71°; C2-C4-C5-O6 -77°; C4-C5-S7-C8 -175°; C5-S7-C8-Si9 80°, 0.02
3: C1-C2-C4-C5 76°; C2-C4-C5-O6 -67°; C4-C5-S7-C8 -180°; C5-S7-C8-Si9 -82°, 0.11
4: C1-C2-C4-C5 -76°; C2-C4-C5-O6 69°; C4-C5-S7-C8 179°; C5-S7-C8-Si9 174°, 0.50
5: C1-C2-C4-C5 -44°; C2-C4-C5-O6 -52°; C4-C5-S7-C8 -179°; C5-S7-C8-Si9 85°, 0.51

19
CC(=O)CC(=O)SC[SiH3] conformer 1, 0.00 kcal/mol
C 0.612 -2.385 -1.541
C 1.390 -1.788 -0.404
O 1.650 -2.391 0.610
C 1.855 -0.342 -0.581
C 0.676 0.592 -0.399
O -0.208 0.713 -1.215
S 0.712 1.455 1.136
C -0.871 2.315 1.020
Si -2.280 1.189 1.550
H 0.206 -3.347 -1.247
H 1.279 -2.514 -2.395
H -0.179 -1.704 -1.852
H 2.231 -0.193 -1.593
H 2.632 -0.140 0.152
H -0.792 3.185 1.672
H -0.989 2.657 -0.007
H -3.572 1.870 1.328
H -2.230 -0.064 0.780
H -2.124 0.893 2.986

19
CC(=O)CC(=O)SC[SiH3] conformer 2, 0.02 kcal/mol
C -0.739 -2.510 1.055
C -0.300 -2.257 -0.358
O 0.627 -2.833 -0.875
C -1.096 -1.217 -1.148
C -0.794 0.170 -0.621
O -1.261 0.607 0.405
S 0.339 1.064 -1.631
C 0.523 2.539 -0.606
Si 1.723 2.232 0.810
H -0.863 -1.569 1.589
H -1.715 -2.999 1.040
H -0.018 -3.149 1.555
H -0.824 -1.307 -2.197
H -2.164 -1.386 -1.010
H -0.465 2.823 -0.248
H 0.893 3.321 -1.268
H 1.377 0.980 1.502
H 1.672 3.364 1.757
H 3.083 2.126 0.250

19
CC(=O)CC(=O)SC[SiH3] conformer 3, 0.11 kcal/mol
C 2.322 1.990 -1.109
C 0.952 1.774 -1.683
O 0.277 2.665 -2.142
C 0.423 0.341 -1.667
C -0.022 -0.028 -0.266
O 0.740 -0.142 0.666
S -1.765 -0.232 -0.127
C -1.868 -0.647 1.627
Si -1.511 -2.471 1.910
H 2.527 3.052 -1.028
H 3.057 1.522 -1.766
H 2.399 1.500 -0.139
H 1.218 -0.353 -1.941
H -0.403 0.269 -2.371
H -1.168 -0.007 2.161
H -2.881 -0.393 1.938
H -1.455 -2.750 3.359
H -2.605 -3.254 1.305
H -0.236 -2.838 1.273

19
CC(=O)CC(=O)SC[SiH3] conformer 4, 0.50 kcal/mol
C -2.814 -2.000 -0.012
C -2.600 -0.534 0.233
O -3.059 0.053 1.184
C -1.750 0.214 -0.793
C -0.285 -0.111 -0.577
O 0.195 -1.198 -0.795
S 0.642 1.254 0.048
C 2.258 0.486 0.197
Si 3.553 1.759 0.679
H -3.318 -2.447 0.839
H -3.423 -2.125 -0.908
H -1.859 -2.487 -0.203
H -2.004 -0.116 -1.801
H -1.935 1.279 -0.682
H 2.513 0.028 -0.759
H 2.205 -0.308 0.942
H 3.623 2.809 -0.353
H 4.855 1.077 0.786
H 3.202 2.366 1.975

CC(=O)CCC(=O)SCC=O

1: C1-C2-C4-C5 171°; C2-C4-C5-C6 -65°; C4-C5-C6-O7 -22°; C5-C6-S8-C9 177°; C6-S8-C9-C10 -83°, 0.00
2: C1-C2-C4-C5 164°; C2-C4-C5-C6 -65°; C4-C5-C6-O7 -15°; C5-C6-S8-C9 -180°; C6-S8-C9-C10 -62°, 0.49
3: C1-C2-C4-C5 179°; C2-C4-C5-C6 179°; C4-C5-C6-O7 -10°; C5-C6-S8-C9 178°; C6-S8-C9-C10 86°, 1.24
4: C1-C2-C4-C5 -177°; C2-C4-C5-C6 -175°; C4-C5-C6-O7 19°; C5-C6-S8-C9 -178°; C6-S8-C9-C10 61°, 1.65

CC(=O)CCC(=O)SCOC(C)=O

1: C1-C2-C4-C5 -157°; C2-C4-C5-C6 67°; C4-C5-C6-O7 4°; C5-C6-S8-C9 178°; C6-S8-C9-O10 -88°, 0.00
2: C1-C2-C4-C5 -165°; C2-C4-C5-C6 66°; C4-C5-C6-O7 14°; C5-C6-S8-C9 -177°; C6-S8-C9-O10 83°, 1.44
3: C1-C2-C4-C5 -178°; C2-C4-C5-C6 -179°; C4-C5-C6-O7 4°; C5-C6-S8-C9 -178°; C6-S8-C9-O10 83°, 2.52
4: C1-C2-C4-C5 177°; C2-C4-C5-C6 172°; C4-C5-C6-O7 -35°; C5-C6-S8-C9 -175°; C6-S8-C9-O10 120°, 2.75

CC(=O)CCC(=O)SC[N+](=O)[O-]

1: C1-C2-C4-C5 172°; C2-C4-C5-C6 -65°; C4-C5-C6-O7 -25°; C5-C6-S8-C9 173°; C6-S8-C9-N10 -85°, 0.00
2: C1-C2-C4-C5 -172°; C2-C4-C5-C6 65°; C4-C5-C6-O7 23°; C5-C6-S8-C9 -174°; C6-S8-C9-N10 83°, 0.00
3: C1-C2-C4-C5 150°; C2-C4-C5-C6 -83°; C4-C5-C6-O7 -90°; C5-C6-S8-C9 -167°; C6-S8-C9-N10 83°, 1.42
4: C1-C2-C4-C5 179°; C2-C4-C5-C6 177°; C4-C5-C6-O7 -5°; C5-C6-S8-C9 -179°; C6-S8-C9-N10 79°, 1.50

CC(=O)CCC(=O)SCc1cccs1

1: C1-C2-C4-C5 -159°; C2-C4-C5-C6 68°; C4-C5-C6-O7 3°; C5-C6-S8-C9 177°; C6-S8-C9-C10 -85°, 0.00
2: C1-C2-C4-C5 -159°; C2-C4-C5-C6 66°; C4-C5-C6-O7 10°; C5-C6-S8-C9 -178°; C6-S8-C9-C10 176°, 0.86
3: C1-C2-C4-C5 -154°; C2-C4-C5-C6 66°; C4-C5-C6-O7 4°; C5-C6-S8-C9 -179°; C6-S8-C9-C10 163°, 0.93
4: C1-C2-C4-C5 -169°; C2-C4-C5-C6 66°; C4-C5-C6-O7 21°; C5-C6-S8-C9 -178°; C6-S8-C9-C10 -176°, 0.97
5: C1-C2-C4-C5 -180°; C2-C4-C5-C6 -178°; C4-C5-C6-O7 7°; C5-C6-S8-C9 -179°; C6-S8-C9-C10 -178°, 2.00